Geometry, calculated (gas phase, Å, at the energy minimum)

43
C17H24O2
C 0.14 -0.84 3.00
C 1.94 0.04 -0.93
H 1.57 2.10 -0.43
H -2.60 2.43 0.14
C -1.59 -1.12 0.37
H 3.93 2.77 -0.64
C 4.61 0.81 -1.19
H -3.19 0.26 0.88
O -0.65 1.90 -0.29
H -1.81 -1.61 1.32
C -2.67 0.72 -1.14
H 1.63 -0.56 1.51
H 0.81 -1.33 3.71
H 1.59 -2.95 2.01
H -0.06 -3.10 1.44
C 0.87 -2.54 1.31
H -4.69 1.47 -0.93
C 0.66 -1.05 1.58
C -2.82 -0.29 0.00
O 0.08 -1.09 -1.79
C -2.01 2.01 -0.69
H 0.08 0.21 3.27
C 2.32 1.36 -0.68
H -0.85 -1.29 3.14
C -0.24 -0.39 0.50
H -2.06 0.27 -1.93
H 2.60 -1.89 -1.58
H -3.61 -0.99 -0.26
C -0.42 1.10 0.85
C 4.24 -0.50 -1.46
C 3.65 1.74 -0.82
C 0.53 -0.48 -0.84
H -1.23 1.22 1.57
H -2.00 2.73 -1.50
H -4.53 0.18 -2.11
H -1.47 -1.91 -0.37
C 2.91 -0.88 -1.35
C -4.04 1.06 -1.71
H 5.65 1.11 -1.29
H 0.50 1.48 1.30
H -3.97 1.80 -2.51
H 4.98 -1.23 -1.77
H 1.23 -2.73 0.30
SMILES: CC(C)[C@@]1(C(=O)c2ccccc2)CC[C@@H](C)COC1

23
C9H14
H -0.42 2.29 2.01
H 0.51 1.31 -2.72
H 1.02 -0.23 0.77
H -1.17 -0.68 1.83
H 0.51 -1.08 -2.83
C 0.80 -0.68 -1.86
C -0.56 1.30 2.44
C -0.97 0.29 1.37
C -0.27 -0.92 -0.78
H -0.40 -4.42 0.48
H -1.32 1.37 3.22
H -0.55 1.88 -0.73
C 0.09 0.11 0.30
C -0.37 -3.42 0.12
H 1.05 2.06 -0.02
C 1.00 0.85 -1.86
H -1.90 0.62 0.89
H 2.06 1.10 -1.94
C 0.39 1.36 -0.54
C -0.34 -2.29 -0.30
H -1.25 -0.64 -1.19
H 1.71 -1.19 -1.55
H 0.38 1.00 2.90
SMILES: C#C[C@@H]1CCC[C@H]1CC

20
C6H9F3O2
F 0.87 -2.28 -0.85
H -2.68 0.42 1.37
C 1.91 -1.49 -0.53
H -0.93 2.08 -0.28
H 0.03 -1.13 1.26
C 1.48 -0.15 -0.03
C 0.64 -0.22 1.25
C 0.57 0.62 -1.01
H -3.62 -0.20 -0.01
C -0.62 1.04 -0.15
H 0.22 -0.01 -1.83
C -2.85 0.50 0.30
O -1.68 0.18 -0.43
H -3.17 1.52 0.07
H 2.39 0.41 0.16
F 2.68 -1.39 -1.62
H 1.23 -0.17 2.16
O -0.18 0.93 1.19
F 2.62 -2.15 0.39
H 1.08 1.48 -1.42
SMILES: CO[C@@H]1C[C@H](C(F)(F)F)CO1

17
C4H10ClNO
H -0.54 -1.20 0.10
H 0.44 -1.87 -1.86
O 1.25 -0.47 -0.56
H 2.05 -1.23 -2.26
C 0.36 -0.71 0.46
H -0.53 0.37 2.05
H -2.59 0.99 0.68
C -0.67 1.56 0.26
H -0.08 1.72 -0.64
C 0.07 0.58 1.17
H 1.87 -2.41 -0.94
H -2.41 1.60 -0.81
H -0.74 2.53 0.78
Cl 1.06 -1.90 1.66
H 1.01 1.01 1.50
N -1.97 1.01 -0.12
C 1.41 -1.57 -1.45
SMILES: CO[C@@H](Cl)CCN

30
C11H13N3OS2
H 2.35 0.77 1.05
C -0.21 1.71 1.45
C -2.02 -0.54 0.95
H -1.55 2.16 -0.19
H -0.75 -0.14 -2.06
H 0.61 2.21 1.97
C 0.45 2.33 -0.87
C -0.28 -1.65 -0.24
C -0.59 2.50 0.20
S 0.37 -3.41 -2.00
C 0.27 0.29 1.10
H -1.92 -1.04 1.92
C 0.13 -2.81 0.49
H 1.94 -0.58 0.01
C 0.51 -3.83 -0.33
N 2.27 1.32 -1.85
H -1.05 1.68 2.14
O -0.51 -0.95 -2.54
H -0.70 3.56 0.43
H -2.47 0.44 1.11
H 0.15 -2.88 1.57
N -0.73 -0.39 0.27
S 1.75 2.50 -2.85
H 0.43 -0.26 2.03
C 1.47 1.33 -0.80
H 0.86 -4.81 -0.06
H -2.68 -1.12 0.32
C 1.60 0.39 0.36
C -0.20 -1.84 -1.59
N 0.49 3.05 -1.97
SMILES: CN(c1ccsc1O)[C@@H]1CCc2nsnc2C1

23
C9H10N2O2
H -0.58 -4.11 0.38
H 2.79 0.62 -0.70
H -2.52 2.61 -1.87
O -1.91 -2.18 1.26
H 0.95 -3.43 0.84
C 1.76 0.96 -0.77
C -0.71 -2.33 1.34
O 2.26 -1.34 0.78
H -2.91 1.51 -0.68
H 0.79 -1.72 2.75
N -0.05 -3.43 0.90
N -2.24 2.20 -0.99
H 2.14 2.48 -2.24
C -0.92 1.77 -0.94
C 1.39 1.99 -1.63
C 1.19 -0.78 0.90
C 0.20 -1.27 1.95
H -0.42 -0.48 2.34
C 0.06 2.39 -1.71
H -0.22 3.19 -2.39
C -0.54 0.75 -0.06
C 0.79 0.35 0.02
H -1.30 0.26 0.53
SMILES: NC(=O)CC(=O)c1cccc(N)c1